Reaction thermochemistry, calculated (isolated molecules, 298.15 K, ±0.6 kcal/mol)

{"reaction": "C#CCC1=CC1CN + ClCl (chlorine) = C#CCC1=CC1(Cl)CN + Cl (hydrogen chloride)", "heat_of_reaction_kcal_per_mol": -36.2}
{"reaction": "C1=C(C2CCC2)C1 + Cl (hydrogen chloride) = ClC1(C2CCC2)CC1", "heat_of_reaction_kcal_per_mol": -38.7}
{"reaction": "C1=C(C2CO2)C1C1CO1 + Br (hydrogen bromide) = BrC1(C2CO2)CC1C1CO1", "heat_of_reaction_kcal_per_mol": -39.0}